## Reaction enthalpies from bond strengths (calculated, gas phase, 298.15 K, bond dissociation enthalpies in kJ/mol, from a machine-learned potential, ±2 kJ/mol)

CC(=O)c1ccc(C(N)=O)nc1 + chloromethane (CCl) -> methane (C) + NC(=O)c1ccc(C(=O)CCl)cn1: ΔH 2 kJ/mol
  broken: H-C in CC(=O)c1ccc(C(N)=O)nc1 404, C-Cl in chloromethane (CCl) 350
  formed: H-C in methane (C) 438, C-Cl in NC(=O)c1ccc(C(=O)CCl)cn1 314